**Calculated bonds broken and formed (gas phase, 298.15 K, bond dissociation enthalpies in kJ/mol, from a machine-learned potential, ±2 kJ/mol)**

COCCC(=O)OCB(O)O + N -> COCCC(N)=O + OCB(O)O: ΔH 20 kJ/mol
  broken: C-O in COCCC(=O)OCB(O)O 421, N-H in N 449
  formed: C-N in COCCC(N)=O 420, O-H in OCB(O)O 430

N#CCPCCl + Cl -> N#CCCl + PCCl: ΔH 69 kJ/mol
  broken: C-P in N#CCPCCl 279, Cl-H in Cl 431
  formed: C-Cl in N#CCCl 297, P-H in PCCl 344

NC(=O)CN(C=O)CC1CCC1 + C -> CCN(C=O)CC(N)=O + C1CCC1: ΔH 26 kJ/mol
  broken: C-C in NC(=O)CN(C=O)CC1CCC1 362, C-H in C 438
  formed: C-C in CCN(C=O)CC(N)=O 356, C-H in C1CCC1 418